Geometry (calculated, isolated molecules, Å, at the energy minimum):

**CN[C@@]12SC[C@@H](C)C[C@@H]1C[C@](C(C)=O)([N+](=O)[O-])[C@H](C(N)=O)[C@H]2OC, C15H25N3O5S**

49
C15H25N3O5S
C -1.163 1.224 2.348
N -1.151 0.217 1.298
C -0.670 0.616 -0.017
S -1.641 2.013 -0.743
C -0.530 3.371 -0.309
C 0.822 3.286 -1.018
C 1.847 4.122 -0.259
C 1.273 1.829 -1.158
C 0.845 0.926 0.001
C 1.687 -0.363 -0.064
C 0.959 -1.549 0.530
C 0.735 -1.331 2.062
C -0.163 -2.260 2.836
O 1.439 -0.527 2.628
N 1.869 -2.776 0.518
O 1.309 -3.858 0.674
O 3.067 -2.617 0.418
C -0.308 -1.874 -0.283
C -0.023 -2.831 -1.434
N -0.893 -3.864 -1.569
O 0.874 -2.616 -2.229
C -0.904 -0.595 -0.918
O -2.291 -0.809 -1.098
C -2.701 -0.815 -2.459
H -1.632 0.791 3.230
H -0.144 1.492 2.622
H -1.717 2.123 2.064
H -2.094 -0.134 1.171
H -0.388 3.379 0.772
H -1.058 4.287 -0.571
H 0.705 3.700 -2.022
H 2.791 4.169 -0.801
H 2.044 3.688 0.724
H 1.491 5.141 -0.107
H 2.362 1.796 -1.235
H 0.885 1.405 -2.086
H 1.071 1.423 0.944
H 1.916 -0.612 -1.101
H 2.622 -0.205 0.463
H -1.072 -2.523 2.307
H -0.406 -1.780 3.779
H 0.387 -3.179 3.039
H -1.075 -2.292 0.363
H -1.444 -4.150 -0.782
H -0.650 -4.565 -2.247
H -0.419 -0.411 -1.879
H -3.773 -0.986 -2.459
H -2.206 -1.618 -3.010
H -2.486 0.144 -2.932

Rotational constants (GHz): 0.334, 0.206, 0.178

**CN[C@@]12SC[C@@H](C)C[C@H]1C[C@](C(C)=O)([N+](=O)[O-])[C@@H](C(N)=O)[C@@H]2OC, C15H25N3O5S**

49
C15H25N3O5S
C -2.133 -1.216 -1.884
N -1.151 -0.307 -1.312
C -0.065 -0.863 -0.538
S 0.681 -2.397 -1.254
C 1.267 -1.635 -2.780
C 2.289 -0.535 -2.519
C 2.839 0.000 -3.836
C 1.690 0.601 -1.694
C 1.053 0.180 -0.369
C 0.543 1.417 0.372
C -0.054 1.084 1.726
C -0.643 2.307 2.501
C -0.237 3.681 2.059
O -1.345 2.101 3.459
N 1.057 0.628 2.689
O 0.729 -0.002 3.676
O 2.194 1.003 2.444
C -1.113 -0.013 1.634
C -2.406 0.589 1.094
N -3.469 -0.264 1.089
O -2.501 1.742 0.722
C -0.617 -1.247 0.844
O 0.409 -1.905 1.543
C -0.053 -2.755 2.573
H -2.882 -0.619 -2.400
H -2.642 -1.765 -1.096
H -1.704 -1.943 -2.578
H -0.796 0.309 -2.026
H 1.713 -2.443 -3.360
H 0.423 -1.246 -3.358
H 3.105 -0.979 -1.943
H 3.314 -0.791 -4.416
H 3.578 0.783 -3.662
H 2.037 0.427 -4.442
H 2.476 1.327 -1.470
H 0.963 1.144 -2.312
H 1.823 -0.301 0.237
H -0.250 1.895 -0.204
H 1.361 2.125 0.489
H -0.667 4.406 2.742
H -0.599 3.859 1.049
H 0.849 3.769 2.053
H -1.331 -0.336 2.653
H -3.452 -1.085 1.665
H -4.366 0.156 0.917
H -1.460 -1.934 0.700
H -0.550 -2.197 3.368
H 0.821 -3.245 2.989
H -0.734 -3.510 2.168

Rotational constants (GHz): 0.341, 0.194, 0.184

**CN[C@@H]1[C@@H](B(O)O)CC[C@@]1(O)N(O)C=O, C7H15BN2O5**

30
C7H15BN2O5
C -1.562 1.357 -1.858
N -1.467 0.050 -1.216
C -0.247 -0.162 -0.461
C -0.092 -1.622 -0.018
B 0.057 -2.621 -1.246
O -0.643 -2.402 -2.382
O 0.862 -3.725 -1.214
C 1.042 -1.536 1.006
C 0.723 -0.269 1.814
C -0.108 0.630 0.870
O -1.412 0.841 1.342
N 0.500 1.964 0.649
O 0.208 2.867 1.694
C 1.806 2.099 0.241
O 2.439 1.236 -0.325
H -0.709 1.487 -2.523
H -1.575 2.190 -1.150
H -2.469 1.395 -2.457
H -2.255 -0.075 -0.592
H 0.594 0.106 -1.099
H -1.016 -1.890 0.515
H -1.146 -1.574 -2.280
H 1.345 -3.803 -0.393
H 1.112 -2.415 1.646
H 1.996 -1.409 0.492
H 1.616 0.238 2.173
H 0.106 -0.520 2.677
H -1.349 1.107 2.263
H -0.551 3.358 1.366
H 2.193 3.100 0.464

Rotational constants (GHz): 0.914, 0.442, 0.392

**CN[C@@H]1[C@@H](B(O)O)CC[C@]1(O)N(O)C=O, C7H15BN2O5**

30
C7H15BN2O5
C 1.200 2.529 -0.148
N 0.035 1.729 0.220
C 0.320 0.295 0.281
C 0.748 -0.368 -1.059
B 2.278 -0.733 -1.182
O 3.186 -0.076 -0.410
O 2.753 -1.681 -2.046
C -0.206 -1.564 -1.259
C -1.477 -1.151 -0.525
C -0.926 -0.518 0.745
O -0.506 -1.587 1.571
N -1.859 0.345 1.429
O -1.240 1.005 2.498
C -3.171 0.005 1.645
O -3.874 0.435 2.525
H 0.918 3.579 -0.159
H 1.977 2.384 0.599
H 1.624 2.268 -1.122
H -0.715 1.895 -0.441
H 1.099 0.174 1.033
H 0.529 0.362 -1.851
H 4.081 -0.380 -0.577
H 2.067 -2.132 -2.536
H 0.196 -2.464 -0.792
H -0.392 -1.782 -2.311
H -2.140 -1.984 -0.306
H -2.021 -0.399 -1.099
H -0.206 -1.194 2.399
H -0.749 1.693 2.006
H -3.529 -0.685 0.870

Rotational constants (GHz): 1.094, 0.384, 0.327

**CN[C@@H]1[C@H](B(O)O)CC[C@@]1(O)N(O)C=O, C7H15BN2O5**

30
C7H15BN2O5
C 1.515 -2.012 -1.359
N 1.363 -0.700 -0.732
C 0.233 -0.644 0.186
C -1.217 -0.884 -0.323
B -1.448 -0.539 -1.851
O -1.983 -1.501 -2.657
O -1.146 0.671 -2.395
C -2.097 0.010 0.615
C -1.141 0.640 1.639
C 0.164 0.718 0.863
O 0.081 1.702 -0.158
N 1.354 0.977 1.668
O 2.357 0.009 1.724
C 1.677 2.220 2.062
O 0.915 3.174 1.934
H 2.373 -1.993 -2.026
H 1.702 -2.754 -0.584
H 0.635 -2.326 -1.927
H 1.250 0.013 -1.443
H 0.442 -1.370 0.975
H -1.469 -1.934 -0.172
H -2.111 -1.174 -3.551
H -0.783 1.273 -1.730
H -2.880 -0.568 1.099
H -2.587 0.799 0.044
H -1.459 1.617 1.996
H -0.992 -0.013 2.500
H 0.125 2.555 0.308
H 2.456 -0.248 0.779
H 2.671 2.281 2.516

Rotational constants (GHz): 0.999, 0.458, 0.390

**CN[C@@H]1[C@H](B(O)O)CC[C@]1(O)N(O)C=O, C7H15BN2O5**

30
C7H15BN2O5
C 0.732 -2.714 -0.808
N 0.617 -1.288 -1.112
C -0.572 -0.681 -0.515
C -1.052 0.628 -1.164
B 0.082 1.649 -1.591
O 0.042 2.918 -1.092
O 0.991 1.232 -2.530
C -1.979 1.170 -0.067
C -1.147 0.982 1.202
C -0.402 -0.352 0.993
O -0.933 -1.420 1.724
N 1.025 -0.233 1.328
O 1.781 0.501 0.407
C 1.467 -0.176 2.602
O 0.793 -0.480 3.578
H 0.846 -2.840 0.265
H -0.149 -3.281 -1.124
H 1.612 -3.117 -1.305
H 0.590 -1.143 -2.113
H -1.410 -1.389 -0.534
H -1.610 0.385 -2.075
H 0.750 3.495 -1.382
H 1.640 1.886 -2.789
H -2.265 2.207 -0.225
H -2.887 0.567 -0.016
H -0.418 1.789 1.273
H -1.731 0.954 2.119
H -0.679 -1.266 2.648
H 1.753 -0.129 -0.358
H 2.512 0.148 2.661

Rotational constants (GHz): 0.839, 0.525, 0.473